## Bonds broken and formed, calculated (gas phase, 298.15 K, bond dissociation enthalpies in kcal/mol, ±0.5 kcal/mol)

O=[N+]([O-])N1CCOC(F)C1 + hydrogen ([H][H]) -> FC1CNCCO1 + O=[NH+][O-]; broken N-N in O=[N+]([O-])N1CCOC(F)C1 46.9, H-H in hydrogen ([H][H]) 104.1; formed N-H in FC1CNCCO1 93.9, N-H in O=[NH+][O-] 70.4; ΔH 151.0 - 164.3 = -13.3 kcal/mol